Bonds broken and formed (calculated, isolated molecules, 298.15 K, bond dissociation enthalpies in kcal/mol, ±0.6 kcal/mol)

C#CCC(=O)OCC(F)(F)F + hydrogen sulfide (S) → mercaptoacetylene (C#CS) + CC(=O)OCC(F)(F)F
Broken: C-C in C#CCC(=O)OCC(F)(F)F 118.6, S-H in hydrogen sulfide (S) 90.9
Formed: C-S in mercaptoacetylene (C#CS) 107.5, C-H in CC(=O)OCC(F)(F)F 98.9
ΔH = 209.5 - 206.4 = 3.1 kcal/mol

CN(C)c1ccnc([N+](=O)[O-])c1 + hydrogen fluoride (F) → O=[N+]([O-])c1cc(F)ccn1 + dimethylamine (CNC)
Broken: C-N in CN(C)c1ccnc([N+](=O)[O-])c1 99.9, F-H in hydrogen fluoride (F) 136.3
Formed: C-F in O=[N+]([O-])c1cc(F)ccn1 126.1, N-H in dimethylamine (CNC) 93.8
ΔH = 236.2 - 219.9 = 16.3 kcal/mol

COC1C(=O)NC(=O)C1c1ccncc1 + hydrogen peroxide (OO) → methyl hydroperoxide (COO) + O=C1NC(=O)C(c2ccncc2)C1O
Broken: O-C in COC1C(=O)NC(=O)C1c1ccncc1 79.3, O-O in hydrogen peroxide (OO) 50.1
Formed: O-O in methyl hydroperoxide (COO) 44.1, C-O in O=C1NC(=O)C(c2ccncc2)C1O 89.2
ΔH = 129.4 - 133.3 = -3.9 kcal/mol

C#CCC(C)C#N + bromine (BrBr) → bromoacetylene (C#CBr) + CC(C#N)CBr
Broken: C-C in C#CCC(C)C#N 125.9, Br-Br in bromine (BrBr) 46.0
Formed: C-Br in bromoacetylene (C#CBr) 95.3, C-Br in CC(C#N)CBr 70.8
ΔH = 171.9 - 166.1 = 5.8 kcal/mol